Tautomeric equilibria (computed, isolated molecules, 298.15 K, ±0.5 kcal/mol)

| tautomer A | tautomer B | ΔH (A to B) (kcal/mol) | ΔG (A to B) (kcal/mol) |
| --- | --- | --- | --- |
| CCc1nc(C(F)(F)F)c[nH]1 | CC=C1NC=C(C(F)(F)F)N1 | 28.2 | 27.4 |
| CCc1nc(C(F)(F)F)c[nH]1 | CCc1ncc(C(F)(F)F)[nH]1 | 1.7 | 1.6 |
| CCc1nc(C2CC2)c[nH]1 | CCc1ncc(C2CC2)[nH]1 | 1.4 | 1.3 |
| CCc1nc(C2CC2)c[nH]1 | CC=C1NC=C(C2CC2)N1 | 27.7 | 27.1 |
| CCc1nc(CN)c[nH]1 | CCc1ncc(CN)[nH]1 | -0.2 | 0.0 |
| CCc1nc(Cc2ccccc2)c[nH]1 | CC=C1NC=C(Cc2ccccc2)N1 | 26.8 | 26.2 |
| CCc1nc(Cc2ccccc2)c[nH]1 | CCc1ncc(Cc2ccccc2)[nH]1 | 0.6 | 0.6 |